Conformers of O/N=C/[C@]1(S)CCN[C@]1(F)CCCC1CCCC1, calculated (gas phase, atoms numbered as in the SMILES, hydrogens last, from a machine-learned potential, ±0.4 kJ/mol)

conformer: shape | relative energy (kJ/mol)
1: H19-O1-N2-C3 -179°; N2-C3-C4-S5 120°; C3-C4-S5-H21 -44°; N8-C9-C11-C12 60°; C9-C11-C12-C13 178° | 0.0
2: H19-O1-N2-C3 179°; N2-C3-C4-S5 123°; C3-C4-S5-H21 -43°; N8-C9-C11-C12 62°; C9-C11-C12-C13 179° | 1.5
3: H19-O1-N2-C3 180°; N2-C3-C4-S5 7°; C3-C4-S5-H21 -10°; N8-C9-C11-C12 50°; C9-C11-C12-C13 67° | 2.8
4: H19-O1-N2-C3 178°; N2-C3-C4-S5 128°; C3-C4-S5-H21 166°; N8-C9-C11-C12 -38°; C9-C11-C12-C13 -170° | 7.3
5: H19-O1-N2-C3 180°; N2-C3-C4-S5 9°; C3-C4-S5-H21 -12°; N8-C9-C11-C12 -67°; C9-C11-C12-C13 68° | 8.3